Geometry and vibrations, computed (isolated molecules, Å, at the energy minimum)

CC(=O)CC(=O)Nc1cccc(OC(C)=O)c1, C12H13NO4

30
CC(=O)CC(=O)Nc1cccc(OC(C)=O)c1 C12H13NO4
O 2.55 -3.14 0.11
H -0.54 -4.08 0.15
H -1.50 0.45 -0.07
O -1.41 4.13 1.29
H 2.78 0.45 -0.34
H 1.69 -1.47 0.14
H 1.23 -5.69 -0.84
C -0.24 -1.99 0.25
H -4.21 3.65 0.05
H -3.46 4.93 -0.89
C 0.61 3.03 -0.70
H 2.75 2.87 -0.80
C -3.47 4.45 0.09
H 0.11 -3.52 1.66
H -3.72 5.16 0.86
H 2.80 -5.64 -0.00
C -0.56 2.32 -0.48
H 1.28 -5.90 0.90
O -1.79 2.96 -0.60
O -1.43 -1.75 0.17
N 0.76 -1.08 0.10
C 1.75 -5.38 0.07
C -2.12 3.86 0.37
C 1.60 -3.89 0.23
C 0.65 0.29 -0.17
C -0.57 0.96 -0.22
C 1.82 2.35 -0.64
H 0.58 4.10 -0.89
C 0.21 -3.41 0.58
C 1.84 0.98 -0.38

Frequencies (harmonic, cm-1): 11, 20, 37, 52, 64, 78, 84, 98, 122, 141, 183, 258, 268, 284, 319, 340, 380, 445, 453, 463, 523, 539, 573, 593, 601, 613, 677, 697, 724, 767, 785, 815, 840, 881, 894, 904, 934, 965, 982, 988, 1006, 1019, 1035, 1052, 1071, 1112, 1170, 1186, 1196, 1222, 1252, 1279, 1290, 1314, 1354, 1361, 1403, 1409, 1436, 1471, 1481, 1485, 1486, 1487, 1522, 1604, 1656, 1661, 1744, 1769, 1822, 3036, 3046, 3067, 3114, 3118, 3142, 3169, 3179, 3183, 3202, 3220, 3256, 3494
Zero-point energy: 616 kJ/mol
Entropy at 298.15 K (vibrations below 60 cm^-1 counted as 60): 562.7 J/(mol K)
Rotational constants (GHz): 1.166, 0.195, 0.173

CC(C)c1nnncc1C(=O)N[C@H]1C[C@H](C=O)[C@H](F)C1, C13H17FN4O2

37
CC(C)c1nnncc1C(=O)N[C@H]1C[C@H](C=O)[C@H](F)C1 C13H17FN4O2
H -2.01 -3.91 3.23
H -1.49 -2.22 1.39
H -0.43 0.60 -4.82
C 0.26 -2.41 2.56
H 1.97 0.10 -1.26
O -0.92 -0.37 -0.30
H 2.65 0.91 -2.67
H -1.13 3.32 0.36
C -1.20 -0.51 2.68
C -2.10 -2.81 3.33
C -1.20 -2.01 2.43
C 0.05 1.70 -2.33
H 0.50 -3.40 2.16
C -0.35 1.84 -1.00
H 0.65 1.84 1.30
O -2.88 -2.33 4.11
H 0.88 -0.59 -4.77
F 0.59 -2.44 3.92
C 0.20 -0.01 2.26
H 1.00 -1.43 0.82
C 1.01 -1.28 1.90
H 2.05 -1.23 2.24
C 0.56 0.40 -2.90
H 1.25 1.14 -4.82
H -1.36 -0.32 3.74
N -0.75 4.14 -1.48
N 0.18 0.96 1.17
N 0.05 2.76 -3.14
H -0.11 -0.38 -2.53
N -0.33 3.96 -2.71
H 2.33 -0.83 -2.72
C -0.76 3.10 -0.63
H 0.67 0.50 3.09
H -1.99 -0.00 2.13
C 0.56 0.39 -4.42
C 1.96 0.13 -2.35
C -0.39 0.70 -0.02

Frequencies (harmonic, cm-1): 25, 30, 38, 51, 73, 82, 107, 123, 139, 148, 173, 198, 208, 234, 241, 263, 273, 306, 342, 348, 362, 408, 437, 448, 480, 502, 552, 583, 607, 620, 667, 716, 742, 769, 801, 826, 834, 865, 876, 900, 914, 927, 941, 964, 970, 975, 985, 996, 1038, 1053, 1069, 1088, 1114, 1122, 1139, 1161, 1167, 1194, 1200, 1236, 1251, 1279, 1291, 1299, 1310, 1318, 1329, 1342, 1347, 1377, 1381, 1389, 1402, 1405, 1416, 1423, 1430, 1471, 1491, 1495, 1496, 1509, 1514, 1549, 1570, 1598, 1726, 1783, 2928, 3032, 3045, 3049, 3077, 3080, 3087, 3102, 3103, 3108, 3120, 3126, 3136, 3138, 3144, 3180, 3646
Zero-point energy: 783 kJ/mol
Entropy at 298.15 K (vibrations below 60 cm^-1 counted as 60): 598.2 J/(mol K)
Rotational constants (GHz): 0.709, 0.165, 0.152